A distorted molecule: calculated positions (Å) and forces (eV/Å, ±0.009); atoms in the order of the SMILES, hydrogens last

## NC/C=C\C=C/S

Energy above the relaxed shape: 2.93 eV

16
positions, forces
N 0.80 -1.82 -2.19 0.40 6.85 -1.83
C -0.29 -1.43 -1.38 -0.63 4.56 -0.03
C -0.11 -1.30 0.10 0.51 4.54 -2.66
C 0.03 -0.11 0.77 -0.33 -8.01 1.37
C -0.34 1.05 0.30 1.13 5.93 7.36
C -0.25 2.14 1.16 -1.05 4.50 -1.64
S -0.07 2.32 2.91 0.18 -1.94 -0.13
H 1.57 -1.16 -1.91 -0.69 -0.52 -0.83
H 1.15 -2.59 -1.89 2.54 -6.85 2.17
H -1.04 -2.08 -1.56 -2.67 -2.15 -0.57
H -0.66 -0.40 -1.87 0.54 -2.06 1.30
H 0.01 -2.10 0.65 0.69 -4.29 2.41
H 0.12 -0.31 1.83 0.40 0.66 0.40
H -0.47 1.28 -0.59 -1.24 1.55 -7.52
H -0.42 3.28 0.71 0.28 -3.28 0.88
H -0.06 3.63 3.10 -0.07 0.51 -0.66